**Computed enthalpies of isomers (gas phase, 298.15 K)**

**C7H16O3Si (±0.5 kcal/mol)**

{"isomer": "CC(C)(C)COC(=O)OC[SiH3]", "relative_enthalpy_kcal_per_mol": 11.3}
{"isomer": "COC(=O)COC[Si](C)(C)C", "relative_enthalpy_kcal_per_mol": 1.6}
{"isomer": "C[Si](C)(C)[C@@H](O)[C@H](O)CC=O", "relative_enthalpy_kcal_per_mol": 0.0}

**C7H15NO2 (±0.2 kcal/mol)**

{"isomer": "CC(C)C/C(CCO)=N/O", "relative_enthalpy_kcal_per_mol": 1.3}
{"isomer": "CC(C)C/C(CCO)=N\\O", "relative_enthalpy_kcal_per_mol": 0.0}